Calculated positions (bohr) and forces (hartree/bohr, ±0.00018), one bond to hydrogen stretched or pressed. Atoms in the order of the SMILES, hydrogens last

| molecule | bond | relaxed length (bohr) | length (bohr) | force on H, away from its neighbour (hartree/bohr) | energy above the relaxed shape (hartree) |
| --- | --- | --- | --- | --- | --- |
| C[C@H]1COC(=O)[C@H]1OC(F)(F)F | C1–H13 | 2.060 | 2.266 | -0.0510 | 0.0058 |
| C=CCC(=O)[C@H](O)[SiH3] | C1–H9 | 2.046 | 2.250 | -0.0541 | 0.0062 |
| CP(C)C[C@](N)(Cl)C#N | C3–H13 | 2.058 | 1.893 | 0.0725 | 0.0055 |

C[C@H]1COC(=O)[C@H]1OC(F)(F)F

Positions:
C1 1.880 1.681 2.248
C2 -0.445 0.081 1.697
C3 -2.893 1.550 2.127
O4 -3.323 2.962 -0.164
C5 -2.062 1.890 -2.106
O6 -2.051 2.703 -4.203
C7 -0.737 -0.473 -1.116
O8 1.536 -0.812 -2.494
C9 2.370 -3.200 -2.627
F10 0.758 -4.724 -3.829
F11 2.742 -4.218 -0.334
F12 4.535 -3.204 -3.850
H13 1.871 3.579 1.011
H14 1.913 2.206 4.236
H15 3.603 0.652 1.816
H16 -0.421 -1.643 2.817
H17 -2.766 2.904 3.663
H18 -4.508 0.309 2.432
H19 -2.005 -2.070 -1.435

Forces:
C1 -0.0012 0.0377 -0.0250
C2 0.0004 0.0021 -0.0011
C3 -0.0006 0.0002 -0.0004
O4 -0.0002 0.0001 0.0000
C5 0.0002 -0.0002 0.0006
O6 0.0000 0.0002 -0.0005
C7 0.0003 -0.0003 0.0000
O8 -0.0003 0.0002 0.0000
C9 0.0002 -0.0002 0.0001
F10 -0.0001 0.0001 0.0000
F11 0.0000 0.0000 0.0001
F12 0.0001 0.0000 -0.0002
H13 0.0004 -0.0426 0.0280
H14 -0.0001 0.0016 -0.0007
H15 0.0004 0.0014 -0.0013
H16 0.0004 0.0000 0.0002
H17 0.0001 0.0000 0.0001
H18 0.0001 -0.0001 0.0001
H19 -0.0002 -0.0002 0.0000

C=CCC(=O)[C@H](O)[SiH3]

Positions:
C1 -4.986 0.109 -0.320
C2 -3.147 -0.729 -1.818
C3 -0.836 0.780 -2.476
C4 1.514 -0.652 -1.704
O5 2.100 -2.639 -2.696
C6 3.120 0.396 0.381
O7 5.316 -1.080 0.718
Si8 1.430 0.466 3.558
H9 -4.908 2.166 0.588
H10 -6.611 -1.049 0.106
H11 -3.238 -2.611 -2.618
H12 -0.724 1.050 -4.517
H13 -0.898 2.628 -1.567
H14 3.621 2.340 -0.141
H15 5.151 -2.450 -0.487
H16 0.484 -2.090 4.121
H17 -0.686 2.286 3.510
H18 3.302 1.266 5.451

Forces:
C1 0.0024 0.0455 0.0194
C2 0.0003 0.0029 0.0013
C3 0.0005 0.0001 0.0003
C4 0.0002 -0.0005 -0.0001
O5 -0.0001 0.0002 0.0001
C6 -0.0002 -0.0001 0.0000
O7 0.0002 0.0000 0.0000
Si8 -0.0006 -0.0001 0.0001
H9 -0.0019 -0.0495 -0.0218
H10 -0.0005 0.0015 0.0011
H11 -0.0004 0.0000 0.0003
H12 0.0001 0.0000 -0.0002
H13 -0.0004 -0.0002 -0.0001
H14 0.0001 0.0003 -0.0001
H15 -0.0001 -0.0001 0.0000
H16 0.0001 0.0001 -0.0001
H17 0.0002 -0.0001 0.0000
H18 0.0002 0.0000 0.0001

CP(C)C[C@](N)(Cl)C#N

Positions:
C1 2.923 0.294 3.190
P2 0.124 1.591 1.615
C3 1.549 4.406 0.176
C4 0.002 -0.393 -1.281
C5 -2.026 -2.441 -1.180
N6 -4.449 -1.394 -0.785
Cl7 -1.098 -4.735 1.310
C8 -2.020 -3.934 -3.523
N9 -1.990 -5.056 -5.398
H10 2.495 -1.569 3.944
H11 4.525 0.157 1.903
H12 3.426 1.531 4.757
H13 0.285 5.260 -0.945
H14 3.229 3.944 -0.925
H15 2.073 5.726 1.668
H16 1.831 -1.252 -1.676
H17 -0.496 0.841 -2.858
H18 -4.463 -0.318 0.794
H19 -5.810 -2.727 -0.693

Forces:
C1 -0.0010 -0.0006 0.0005
P2 0.0013 -0.0003 0.0006
C3 0.0460 -0.0305 0.0409
C4 -0.0006 0.0003 -0.0003
C5 0.0002 0.0002 0.0001
N6 0.0003 -0.0005 -0.0009
Cl7 0.0000 0.0000 0.0001
C8 0.0000 -0.0007 -0.0011
N9 0.0000 0.0007 0.0011
H10 0.0002 0.0003 0.0000
H11 0.0003 0.0000 -0.0003
H12 0.0000 0.0001 0.0001
H13 -0.0486 0.0325 -0.0429
H14 0.0009 -0.0006 0.0009
H15 0.0009 -0.0010 0.0005
H16 0.0002 -0.0001 -0.0001
H17 0.0002 -0.0002 0.0002
H18 -0.0001 0.0005 0.0008
H19 -0.0002 -0.0001 0.0000